Calculated bonds broken and formed (isolated molecules, 298.15 K, bond dissociation enthalpies in kcal/mol, from a machine-learned potential, ±0.6 kcal/mol)

Sc1cccc(Cl)c1 + CCl → CSc1cccc(Cl)c1 + Cl; broken S-H in Sc1cccc(Cl)c1 81.1, C-Cl in CCl 83.6; formed S-C in CSc1cccc(Cl)c1 68.3, H-Cl in Cl 103.0; ΔH 164.7 - 171.3 = -6.6 kcal/mol

CC(C)C(Br)Cc1ccc([N+](=O)[O-])cc1 + [H][H] → C + CCC(Br)Cc1ccc([N+](=O)[O-])cc1; broken C-C in CC(C)C(Br)Cc1ccc([N+](=O)[O-])cc1 85.1, H-H in [H][H] 104.1; formed C-H in C 104.7, C-H in CCC(Br)Cc1ccc([N+](=O)[O-])cc1 96.0; ΔH 189.2 - 200.7 = -11.5 kcal/mol